## Vibrations, computed (isolated molecules, harmonic)

### Cc1[nH]ncc1[C@@](C)(CF)CC(=O)[C@@H]1C[C@@H](N)C[C@@](F)(C=O)C1, C16H23F2N3O2

Harmonic vibrations (cm^-1): 14, 29, 67, 75, 89, 91, 96, 108, 127, 136, 142, 165, 179, 204, 223, 246, 255, 264, 268, 285, 310, 312, 320, 335, 360, 361, 381, 404, 412, 444, 473, 488, 502, 532, 542, 560, 586, 633, 671, 683, 689, 700, 742, 805, 831, 866, 871, 880, 894, 913, 922, 931, 946, 956, 960, 969, 1014, 1015, 1032, 1046, 1060, 1063, 1073, 1086, 1101, 1124, 1133, 1145, 1156, 1165, 1176, 1208, 1220, 1228, 1245, 1262, 1271, 1283, 1300, 1302, 1309, 1320, 1340, 1348, 1359, 1375, 1381, 1383, 1402, 1413, 1416, 1423, 1427, 1432, 1456, 1477, 1477, 1480, 1485, 1486, 1498, 1506, 1509, 1521, 1534, 1618, 1674, 1749, 1780, 2966, 3020, 3041, 3045, 3047, 3056, 3058, 3060, 3062, 3067, 3093, 3102, 3108, 3115, 3117, 3119, 3128, 3128, 3143, 3253, 3498, 3572, 3666
Zero-point energy: 10.476 eV
Entropy at 298.15 K (vibrations below 60 cm^-1 counted as 60): 650.8 J/(mol K)
Rotational constants (GHz): 0.405, 0.207, 0.183

### Cc1[nH]ncc1[C@@](C)(CF)CC(=O)[C@@H]1C[C@@H](N)C[C@](F)(C=O)C1, C16H23F2N3O2

Harmonic vibrations (cm^-1): 27, 31, 49, 60, 68, 87, 108, 113, 119, 134, 139, 147, 158, 183, 203, 235, 244, 248, 265, 274, 287, 301, 312, 327, 353, 358, 374, 392, 417, 448, 462, 480, 489, 504, 543, 590, 624, 674, 682, 692, 702, 708, 752, 778, 837, 858, 881, 883, 894, 903, 920, 938, 946, 955, 959, 975, 994, 1002, 1005, 1047, 1056, 1056, 1067, 1083, 1107, 1128, 1135, 1142, 1147, 1167, 1175, 1201, 1217, 1221, 1246, 1254, 1278, 1281, 1295, 1302, 1316, 1325, 1336, 1348, 1372, 1378, 1394, 1395, 1405, 1406, 1419, 1420, 1425, 1429, 1450, 1471, 1480, 1484, 1493, 1496, 1498, 1505, 1513, 1518, 1540, 1616, 1657, 1759, 1788, 2950, 2984, 3028, 3039, 3043, 3045, 3050, 3052, 3058, 3076, 3098, 3102, 3105, 3116, 3118, 3124, 3130, 3140, 3148, 3259, 3497, 3584, 3666
Zero-point energy: 10.461 eV
Entropy at 298.15 K (vibrations below 60 cm^-1 counted as 60): 662.2 J/(mol K)
Rotational constants (GHz): 0.414, 0.192, 0.175

### Cc1[nH]ncc1[C@@](C)(CF)CC(=O)[C@@H]1C[C@H](N)C[C@](F)(C=O)C1, C16H23F2N3O2

Harmonic vibrations (cm^-1): 25, 28, 39, 47, 64, 86, 108, 113, 125, 134, 142, 145, 160, 166, 204, 233, 241, 248, 259, 274, 286, 294, 312, 344, 352, 354, 368, 381, 424, 447, 459, 477, 483, 502, 534, 540, 592, 654, 675, 683, 702, 708, 758, 802, 849, 856, 874, 885, 892, 910, 918, 939, 948, 956, 960, 991, 996, 1006, 1009, 1053, 1058, 1061, 1080, 1095, 1099, 1122, 1134, 1143, 1159, 1168, 1184, 1201, 1217, 1241, 1248, 1260, 1276, 1281, 1289, 1302, 1314, 1316, 1322, 1337, 1362, 1376, 1380, 1397, 1406, 1413, 1419, 1420, 1426, 1433, 1450, 1478, 1484, 1484, 1494, 1497, 1502, 1506, 1512, 1518, 1540, 1616, 1658, 1762, 1789, 2949, 2968, 3022, 3042, 3044, 3044, 3050, 3055, 3057, 3075, 3090, 3102, 3107, 3112, 3115, 3118, 3125, 3138, 3141, 3260, 3493, 3579, 3666
Zero-point energy: 10.452 eV
Entropy at 298.15 K (vibrations below 60 cm^-1 counted as 60): 664.9 J/(mol K)
Rotational constants (GHz): 0.398, 0.187, 0.161

### Cc1[nH]ncc1[C@@](C)(CF)CC(=O)[C@H]1C[C@@H](N)C[C@@](F)(C=O)C1, C16H23F2N3O2

Harmonic vibrations (cm^-1): 21, 30, 36, 48, 62, 83, 110, 110, 126, 143, 144, 167, 186, 192, 214, 224, 242, 247, 257, 260, 272, 286, 304, 342, 346, 357, 377, 399, 421, 448, 459, 482, 506, 528, 538, 550, 569, 634, 656, 686, 688, 706, 755, 819, 844, 868, 869, 876, 898, 903, 920, 928, 940, 950, 962, 984, 1013, 1016, 1031, 1056, 1065, 1069, 1080, 1104, 1107, 1124, 1136, 1146, 1155, 1170, 1185, 1208, 1218, 1227, 1237, 1251, 1274, 1281, 1297, 1306, 1312, 1313, 1328, 1351, 1356, 1380, 1381, 1390, 1396, 1411, 1422, 1424, 1425, 1437, 1454, 1472, 1479, 1484, 1487, 1495, 1498, 1504, 1509, 1523, 1537, 1615, 1657, 1755, 1784, 2951, 3028, 3032, 3037, 3040, 3046, 3048, 3048, 3050, 3054, 3086, 3095, 3103, 3104, 3111, 3113, 3121, 3127, 3160, 3271, 3486, 3575, 3666
Zero-point energy: 10.456 eV
Entropy at 298.15 K (vibrations below 60 cm^-1 counted as 60): 662.1 J/(mol K)
Rotational constants (GHz): 0.384, 0.181, 0.161

### C[Si](C)(C)[C@H]1C=C[C@H]([Si](C)(C)C)C=C1, C12H24Si2

Harmonic vibrations (cm^-1): 15, 27, 46, 70, 77, 132, 135, 143, 148, 153, 155, 160, 169, 178, 183, 202, 206, 211, 219, 246, 254, 310, 337, 401, 443, 558, 582, 583, 630, 651, 678, 678, 694, 699, 699, 699, 719, 736, 745, 762, 767, 796, 818, 860, 862, 863, 865, 874, 875, 913, 915, 990, 994, 1000, 1006, 1085, 1127, 1136, 1183, 1231, 1285, 1285, 1286, 1286, 1293, 1293, 1318, 1331, 1400, 1440, 1456, 1456, 1460, 1460, 1462, 1462, 1467, 1468, 1472, 1472, 1478, 1479, 1661, 1713, 2971, 2972, 3026, 3026, 3026, 3026, 3027, 3027, 3106, 3106, 3108, 3108, 3111, 3111, 3112, 3112, 3112, 3113, 3114, 3114, 3139, 3139, 3160, 3162
Zero-point energy: 8.809 eV
Entropy at 298.15 K (vibrations below 60 cm^-1 counted as 60): 607.7 J/(mol K)
Rotational constants (GHz): 1.201, 0.257, 0.247